**Conformers, computed (isolated molecules, atoms numbered as in the SMILES, hydrogens last, ±0.4 kJ/mol)**

**N#Cc1ccc2nnccc2c1CN[C@@H]1C[C@@H]2NCO[C@H]2S1**

conformer	shape	relative energy (kJ/mol)
1	C11-C12-C13-N14 79°; C12-C13-N14-C15 -171°; C13-N14-C15-C16 -175°	0.00
2	C11-C12-C13-N14 -104°; C12-C13-N14-C15 75°; C13-N14-C15-C16 -175°	1.90
3	C11-C12-C13-N14 104°; C12-C13-N14-C15 -60°; C13-N14-C15-C16 -163°	3.27
4	C11-C12-C13-N14 79°; C12-C13-N14-C15 -171°; C13-N14-C15-C16 -176°	8.17
5	C11-C12-C13-N14 -104°; C12-C13-N14-C15 73°; C13-N14-C15-C16 -176°	10.26

**Nc1c[nH]c(NO)c1**

conformer	shape	relative energy (kJ/mol)
1	H9-N1-C2-C3 -137°; N4-C5-N6-O7 93°; C5-N6-O7-H14 -126°	0.00
2	H9-N1-C2-C3 14°; N4-C5-N6-O7 84°; C5-N6-O7-H14 44°	5.22
3	H9-N1-C2-C3 -19°; N4-C5-N6-O7 85°; C5-N6-O7-H14 45°	5.27

**CC(=O)c1cc([Si](C)(C)C)[nH]n1**

conformer	shape	relative energy (kJ/mol)
1	C1-C2-C4-C5 180°; C5-C6-Si7-C8 0°	0.00
2	C1-C2-C4-C5 0°; C5-C6-Si7-C8 -177°	16.44
3	C1-C2-C4-C5 0°; C5-C6-Si7-C8 0°	17.01